Conformers (calculated, gas phase, atoms numbered as in the SMILES, hydrogens last, ±0.4 kJ/mol):

Cc1ccccc1NC(=O)c1c(N)nnc(C(F)F)c1CO

conformer  shape                                                                                                                                                                  ΔE (kJ/mol)
1          C6-C7-N8-C9 1°; C7-N8-C9-O10 2°; N8-C9-C11-C12 49°; C11-C12-N13-H31 37°; N15-C16-C17-F18 -117°; hydrogen bond O22-H···O10 1.95 Å                                       0.0
2          C6-C7-N8-C9 121°; C7-N8-C9-O10 8°; N8-C9-C11-C12 -133°; C11-C12-N13-H31 -27°; N15-C16-C17-F18 128°; hydrogen bond N8-H···O22 1.98 Å; hydrogen bond N13-H···O10 2.07 Å  2.2
3          C6-C7-N8-C9 19°; C7-N8-C9-O10 -3°; N8-C9-C11-C12 54°; C11-C12-N13-H31 32°; N15-C16-C17-F18 127°; hydrogen bond O22-H···O10 2.07 Å                                      4.3
4          C6-C7-N8-C9 36°; C7-N8-C9-O10 -7°; N8-C9-C11-C12 65°; C11-C12-N13-H31 -22°; N15-C16-C17-F18 128°; hydrogen bond O22-H···O10 2.17 Å                                     7.8
5          C6-C7-N8-C9 -23°; C7-N8-C9-O10 -1°; N8-C9-C11-C12 135°; C11-C12-N13-H31 27°; N15-C16-C17-F18 107°; hydrogen bond N8-H···O22 2.12 Å; hydrogen bond N13-H···O10 2.06 Å   9.7

Cc1ccccc1NN

conformer  shape                                ΔE (kJ/mol)
1          C6-C7-N8-N9 21°; C7-N8-N9-H18 -83°   0.0
2          C6-C7-N8-N9 18°; C7-N8-N9-H18 90°    5.7
3          C6-C7-N8-N9 116°; C7-N8-N9-H18 -26°  9.5
4          C6-C7-N8-N9 -121°; C7-N8-N9-H18 85°  13.4

Cc1ccccc1NS(=O)(=O)[C@@H]1NCCc2ccccc21

conformer  shape                                                     ΔE (kJ/mol)
1          C6-C7-N8-S9 -49°; C7-N8-S9-O10 46°; N8-S9-C12-N13 94°     0.0
2          C6-C7-N8-S9 28°; C7-N8-S9-O10 173°; N8-S9-C12-N13 -168°   6.4
3          C6-C7-N8-S9 77°; C7-N8-S9-O10 -57°; N8-S9-C12-N13 84°     15.6
4          C6-C7-N8-S9 -52°; C7-N8-S9-O10 -168°; N8-S9-C12-N13 -60°  17.2

Cc1ccccc1OC(=O)C(F)(F)c1cc(C(C)C)ncn1

conformer  shape                                                                                               ΔE (kJ/mol)
1          C6-C7-O8-C9 78°; C7-O8-C9-O10 0°; O8-C9-C11-F12 -180°; C9-C11-C14-C15 135°; C15-C16-C17-C18 117°    0.0
2          C6-C7-O8-C9 109°; C7-O8-C9-O10 0°; O8-C9-C11-F12 122°; C9-C11-C14-C15 -128°; C15-C16-C17-C18 116°   0.9
3          C6-C7-O8-C9 -101°; C7-O8-C9-O10 -2°; O8-C9-C11-F12 178°; C9-C11-C14-C15 -129°; C15-C16-C17-C18 20°  1.1
4          C6-C7-O8-C9 113°; C7-O8-C9-O10 2°; O8-C9-C11-F12 -176°; C9-C11-C14-C15 138°; C15-C16-C17-C18 22°    1.2
5          C6-C7-O8-C9 92°; C7-O8-C9-O10 1°; O8-C9-C11-F12 63°; C9-C11-C14-C15 131°; C15-C16-C17-C18 14°       1.2

Cc1ccccc1O[C@@H]1CC[C@@]1(C[C@H](C)O)[N+](=O)[O-]

conformer  shape                                                                                                                                 ΔE (kJ/mol)
1          C6-C7-O8-C9 10°; C7-O8-C9-C10 177°; C11-C12-C13-C14 49°; C12-C13-C14-C15 167°; C13-C14-O16-H38 53°; hydrogen bond O16-H···O18 2.13 Å  0.0
2          C6-C7-O8-C9 -3°; C7-O8-C9-C10 -74°; C11-C12-C13-C14 175°; C12-C13-C14-C15 -163°; C13-C14-O16-H38 -41°                                 3.0
3          C6-C7-O8-C9 7°; C7-O8-C9-C10 179°; C11-C12-C13-C14 -49°; C12-C13-C14-C15 -168°; C13-C14-O16-H38 172°                                  5.8
4          C6-C7-O8-C9 7°; C7-O8-C9-C10 180°; C11-C12-C13-C14 -49°; C12-C13-C14-C15 -168°; C13-C14-O16-H38 73°                                   6.9
5          C6-C7-O8-C9 -9°; C7-O8-C9-C10 -153°; C11-C12-C13-C14 167°; C12-C13-C14-C15 160°; C13-C14-O16-H38 -174°                                12.5

Cc1ccccc1O[C@@H]1CC[C@]1(C[C@H](C)O)[N+](=O)[O-]

conformer  shape                                                                                                                                  ΔE (kJ/mol)
1          C6-C7-O8-C9 3°; C7-O8-C9-C10 -81°; C11-C12-C13-C14 -83°; C12-C13-C14-C15 172°; C13-C14-O16-H38 -78°; hydrogen bond O16-H···O19 2.29 Å  0.0
2          C6-C7-O8-C9 -1°; C7-O8-C9-C10 -78°; C11-C12-C13-C14 -71°; C12-C13-C14-C15 -179°; C13-C14-O16-H38 -177°                                 1.1
3          C6-C7-O8-C9 21°; C7-O8-C9-C10 -176°; C11-C12-C13-C14 -70°; C12-C13-C14-C15 -178°; C13-C14-O16-H38 -180°                                1.3
4          C6-C7-O8-C9 7°; C7-O8-C9-C10 -174°; C11-C12-C13-C14 -55°; C12-C13-C14-C15 -69°; C13-C14-O16-H38 173°                                   7.0
5          C6-C7-O8-C9 33°; C7-O8-C9-C10 -163°; C11-C12-C13-C14 -77°; C12-C13-C14-C15 -172°; C13-C14-O16-H38 -174°                                13.0